Conformers, calculated (gas phase, atoms numbered as in the SMILES, hydrogens last, machine-learned potential, ±0.004 eV)

C=C[C@](O)(CCl)OC:

conformer	shape	energy above the lowest (eV)
1	C1-C2-C3-O4 11°; C2-C3-O4-H12 -168°; C2-C3-C5-Cl6 174°; C2-C3-O7-C8 -64°	0.000
2	C1-C2-C3-O4 18°; C2-C3-O4-H12 54°; C2-C3-C5-Cl6 -64°; C2-C3-O7-C8 174°	0.074
3	C1-C2-C3-O4 -122°; C2-C3-O4-H12 51°; C2-C3-C5-Cl6 -68°; C2-C3-O7-C8 176°	0.077
4	C1-C2-C3-O4 8°; C2-C3-O4-H12 -172°; C2-C3-C5-Cl6 66°; C2-C3-O7-C8 -58°	0.090
5	C1-C2-C3-O4 16°; C2-C3-O4-H12 40°; C2-C3-C5-Cl6 -57°; C2-C3-O7-C8 -64°	0.149

C=C[C@](O)(CNC(C)=O)OC:

conformer	shape	energy above the lowest (eV)
1	C1-C2-C3-O4 11°; C2-C3-O4-H15 -147°; C2-C3-C5-N6 -163°; C3-C5-N6-C7 -73°; C5-N6-C7-C8 179°; hydrogen bond O4-H···O9 1.81 Å	0.000
2	C1-C2-C3-O4 13°; C2-C3-O4-H15 -147°; C2-C3-C5-N6 69°; C3-C5-N6-C7 82°; C5-N6-C7-C8 -180°; hydrogen bond O4-H···O9 1.95 Å	0.015
3	C1-C2-C3-O4 -148°; C2-C3-O4-H15 -142°; C2-C3-C5-N6 -170°; C3-C5-N6-C7 -75°; C5-N6-C7-C8 179°; hydrogen bond O4-H···O9 1.81 Å	0.057
4	C1-C2-C3-O4 -150°; C2-C3-O4-H15 -143°; C2-C3-C5-N6 63°; C3-C5-N6-C7 84°; C5-N6-C7-C8 178°; hydrogen bond O4-H···O9 1.96 Å	0.084
5	C1-C2-C3-O4 18°; C2-C3-O4-H15 -139°; C2-C3-C5-N6 68°; C3-C5-N6-C7 82°; C5-N6-C7-C8 -179°; hydrogen bond O4-H···O9 1.90 Å	0.117

C=C[C@](O)(Cc1ccc(C#N)cc1)OC:

conformer	shape	energy above the lowest (eV)
1	C1-C2-C3-O4 6°; C2-C3-O4-H19 -174°; C2-C3-C5-C6 176°; C3-C5-C6-C7 -95°; C2-C3-O14-C15 -61°	0.000
2	C1-C2-C3-O4 -125°; C2-C3-O4-H19 50°; C2-C3-C5-C6 49°; C3-C5-C6-C7 -102°; C2-C3-O14-C15 179°	0.068
3	C1-C2-C3-O4 -155°; C2-C3-O4-H19 -175°; C2-C3-C5-C6 -63°; C3-C5-C6-C7 102°; C2-C3-O14-C15 -63°	0.073
4	C1-C2-C3-O4 18°; C2-C3-O4-H19 42°; C2-C3-C5-C6 -55°; C3-C5-C6-C7 -79°; C2-C3-O14-C15 -64°	0.087
5	C1-C2-C3-O4 -122°; C2-C3-O4-H19 51°; C2-C3-C5-C6 -55°; C3-C5-C6-C7 -70°; C2-C3-O14-C15 -173°	0.098

C=C[C@](O)(Cc1ccccc1)OC:

conformer	shape	energy above the lowest (eV)
1	C1-C2-C3-O4 7°; C2-C3-O4-H17 -169°; C2-C3-C5-C6 174°; C3-C5-C6-C7 -94°; C2-C3-O12-C13 -62°	0.000
2	C1-C2-C3-O4 -123°; C2-C3-O4-H17 50°; C2-C3-C5-C6 48°; C3-C5-C6-C7 -102°; C2-C3-O12-C13 179°	0.088
3	C1-C2-C3-O4 6°; C2-C3-O4-H17 179°; C2-C3-C5-C6 59°; C3-C5-C6-C7 -98°; C2-C3-O12-C13 -57°	0.094
4	C1-C2-C3-O4 21°; C2-C3-O4-H17 52°; C2-C3-C5-C6 -50°; C3-C5-C6-C7 103°; C2-C3-O12-C13 -176°	0.105
5	C1-C2-C3-O4 -150°; C2-C3-O4-H17 -175°; C2-C3-C5-C6 52°; C3-C5-C6-C7 -95°; C2-C3-O12-C13 -67°	0.125

C=CC[C@](N)(O)OC:

conformer	shape	energy above the lowest (eV)
1	C1-C2-C3-C4 -113°; C2-C3-C4-N5 56°; C3-C4-N5-H14 87°; C3-C4-O6-H16 160°; C3-C4-O7-C8 61°	0.000
2	C1-C2-C3-C4 114°; C2-C3-C4-N5 -63°; C3-C4-N5-H14 61°; C3-C4-O6-H16 159°; C3-C4-O7-C8 170°	0.003
3	C1-C2-C3-C4 -105°; C2-C3-C4-N5 178°; C3-C4-N5-H14 -160°; C3-C4-O6-H16 -45°; C3-C4-O7-C8 178°	0.007
4	C1-C2-C3-C4 115°; C2-C3-C4-N5 -66°; C3-C4-N5-H14 163°; C3-C4-O6-H16 93°; C3-C4-O7-C8 65°	0.025
5	C1-C2-C3-C4 -119°; C2-C3-C4-N5 61°; C3-C4-N5-H14 -155°; C3-C4-O6-H16 -70°; C3-C4-O7-C8 -168°	0.030